## Geometry, calculated (isolated molecules, Å, at the energy minimum)

36
C12H18ClN3O2
H -0.371 -3.511 0.759
C 2.265 -3.292 -1.565
C -0.679 -1.858 1.841
H 3.047 -4.038 -1.421
H -0.085 -2.313 -2.649
H 0.286 2.620 1.940
C -0.043 -1.877 -0.576
O 1.263 -1.326 -0.545
Cl -3.123 5.316 1.304
C -1.794 2.972 1.540
C 2.286 -2.307 -0.411
H 0.404 3.878 -1.469
H -0.690 -1.016 -0.727
H -1.841 4.217 -0.876
H -0.872 4.907 1.769
C -1.594 4.419 1.114
C 0.893 -3.950 -1.660
C -0.492 2.208 1.276
C -0.622 0.786 1.568
H -2.594 2.526 0.949
N -1.126 4.567 -0.247
H 0.827 -4.591 -2.538
C -0.681 -0.409 1.726
H -2.061 2.914 2.594
C -0.188 -2.874 -1.719
H 3.219 -1.750 -0.376
C 0.083 3.789 -0.434
N -0.139 2.378 -0.134
H -1.189 -3.305 -1.700
H 2.168 -2.833 0.542
N -0.411 -2.509 0.671
O -0.901 -2.440 2.884
H 0.856 4.234 0.209
H 0.679 1.822 -0.354
H 2.481 -2.756 -2.491
H 0.742 -4.600 -0.793
SMILES: O=C(C#C[C@@H]1C[C@H](Cl)NCN1)N[C@@H]1CCCCO1

18
C5H9BO3
H 1.715 2.043 2.337
H 0.234 1.033 -1.795
O 1.367 -1.308 -1.337
O -0.181 -2.962 -0.782
H -0.111 2.226 2.397
H 1.495 0.525 0.346
O 0.605 0.230 2.245
B 0.099 -1.634 -0.953
C -0.955 -0.512 -0.745
C -0.678 0.672 0.180
H 1.921 -2.088 -1.408
H -1.534 1.017 0.744
H -1.072 -3.123 -0.473
C -0.711 0.878 -1.295
C 0.744 1.644 2.074
C 0.605 0.768 0.914
H -1.994 -0.819 -0.731
H -1.550 1.410 -1.716
SMILES: OB(O)[C@@H]1C[C@@H]1[C@H]1CO1

38
C11H21F2O2PS
H -1.947 -1.485 4.012
H 2.220 -1.154 -3.815
H 2.426 1.800 0.901
F -0.452 1.094 -1.689
C -0.414 -0.187 0.943
H 0.169 2.797 1.656
S -1.995 -1.514 2.676
H 1.627 1.099 2.304
H 1.245 -3.603 -0.929
F 1.577 1.834 -1.402
O -1.160 1.055 2.930
H 2.333 0.043 1.069
H -1.336 -0.209 0.359
C 0.445 -3.895 -1.615
H 2.981 0.297 -3.146
P 1.476 -0.793 -1.575
C -2.208 1.706 2.216
H -0.533 -1.111 -2.953
C -0.240 2.367 0.743
H -2.164 3.307 0.786
H -0.481 -4.020 -1.046
H 0.705 -4.834 -2.092
C -0.755 -0.185 2.429
H 1.306 0.368 -3.736
C -0.073 -1.668 -2.138
H -2.522 2.500 2.889
H -0.798 -1.754 -1.323
O 0.271 -2.941 -2.644
H 0.116 -1.122 0.743
C 0.455 1.000 0.503
C 2.046 -0.251 -3.230
H -2.174 1.734 0.035
H 0.118 -0.452 3.018
H 0.027 3.042 -0.069
C 0.717 0.842 -1.003
C -1.758 2.298 0.868
C 1.798 0.977 1.236
H -3.045 1.017 2.092
SMILES: COC[P@@](C)C(F)(F)[C@@]1(C)CCCO[C@@H](S)C1

38
C11H21F2O2PS
H 1.886 -2.000 -0.278
H 1.341 0.932 -4.202
H 1.535 1.249 1.541
C 1.025 -0.020 -0.150
H -5.067 1.500 2.888
F -1.126 -0.957 -0.486
C 1.661 0.439 -3.287
O 0.702 -0.589 -3.086
H -0.184 -0.729 3.368
H 1.546 2.455 -2.524
C 1.977 0.443 0.956
H -3.835 1.883 1.665
H 0.364 0.964 3.439
H 2.640 -0.008 -3.475
H -3.185 -0.663 0.851
H -1.265 0.542 3.971
C -2.709 -0.482 1.817
H 2.894 0.827 0.511
C -0.251 -0.563 0.501
H 2.751 -0.768 -1.161
C 1.749 -1.136 -0.927
H 0.200 -2.186 -2.022
H -2.401 -1.436 2.242
C -4.430 1.084 2.114
H -0.293 1.012 -1.533
H 2.712 1.468 -1.682
C 1.101 -1.616 -2.221
C 0.667 1.181 -1.050
H 1.492 -3.171 -3.964
C 1.715 1.455 -2.125
H -5.052 0.628 1.338
C -0.483 0.311 3.247
O -3.610 0.111 2.730
H 2.240 -0.375 1.626
S 2.315 -2.757 -2.995
H 0.558 2.064 -0.419
P -1.225 0.628 1.598
F 0.048 -1.719 1.183
SMILES: COC[P@@](C)C(F)(F)[C@]1(C)CCCO[C@@H](S)C1